Conformers of C1CC[C@H]2CO[C@H]3COCN[C@H]3[C@H]2CC1 (computed, gas phase, atoms numbered as in the SMILES, hydrogens last, from a machine-learned potential, ±0.4 kJ/mol)

{"conformer": "1", "shape": "differs in other angles", "energy_above_the_lowest_kj_per_mol": 0.0}
{"conformer": "2", "shape": "C3 on C4 axial; C8 on C7 equatorial; N11 on C12 axial; C14 on C13 equatorial; O6 on C7 axial; C13 on C12 equatorial", "energy_above_the_lowest_kj_per_mol": 0.2}
{"conformer": "3", "shape": "differs in other angles", "energy_above_the_lowest_kj_per_mol": 16.9}